Geometry (calculated, isolated molecules, Å, at the energy minimum)

27
C10H16S
H -0.46 2.08 -2.95
C 0.17 2.16 -0.84
S -0.16 -3.04 1.88
C 0.13 1.51 -2.23
H -1.36 -1.13 0.33
H 1.33 -0.65 -0.99
H -0.82 2.54 -0.60
H 1.44 -1.31 1.47
H -0.32 -0.58 -2.77
H -1.38 1.04 1.09
C -0.15 -2.86 0.05
H -0.19 2.02 1.90
H 1.58 1.11 0.43
H -1.49 0.20 -1.71
H -0.95 -3.39 -0.47
C -0.08 -0.10 2.39
C -0.29 -1.34 0.21
H 0.86 3.00 -0.78
H -0.99 -0.31 2.95
H 0.82 -3.15 -0.35
C 0.53 1.02 0.14
C -0.43 0.12 -1.94
C 0.34 -0.30 -0.69
C 0.35 -1.30 1.58
H 0.69 0.18 3.12
H 1.14 1.42 -2.63
C -0.34 1.06 1.40

Structure: C1C[C@H]2CC[C@H]3SC[C@@H]3[C@H]2C1

30
C11H18S
S 1.44 1.27 2.59
H 1.27 3.19 1.13
H -0.39 -2.57 1.29
C 0.49 -1.25 -1.82
C 0.57 2.66 1.78
C -0.39 -1.55 -0.59
H -0.87 2.72 0.16
H 0.81 0.91 -0.20
C -1.39 0.33 -1.67
H 0.58 -2.13 -2.45
H -1.19 -2.22 -0.91
H 1.69 -1.72 2.20
H 2.13 -0.94 0.69
H -0.52 -0.34 -3.55
H -0.35 -0.29 2.32
H -1.59 1.40 -1.69
H 0.91 -3.06 0.22
C 0.49 0.00 1.69
C 0.35 -2.20 0.58
C -1.04 -0.19 -0.27
H -1.93 -0.31 0.36
H -1.44 1.87 1.60
C 1.28 -1.24 1.32
H 0.21 3.35 2.54
C -0.20 -0.07 -2.55
H 1.49 -0.98 -1.51
C -0.05 0.71 0.46
C -0.57 2.05 0.96
H -2.30 -0.17 -2.01
H 0.50 0.76 -2.66

Structure: C1C[C@H]2CC[C@H]3SCC[C@@H]3[C@H]2C1

30
C11H18S
C 0.63 -1.12 -0.60
H -0.53 2.87 0.63
C 1.99 -1.30 -1.26
H -0.28 0.73 1.87
C -2.44 2.07 1.28
S -3.03 0.35 1.49
H 0.55 1.35 -1.79
H 1.58 0.15 0.80
H 3.38 0.37 -1.52
H -1.01 -1.68 2.18
H 0.94 -2.33 1.13
C 0.78 0.25 0.05
C 0.15 -2.17 0.39
H 2.27 0.17 -2.86
C -1.16 -1.73 1.10
H 1.82 2.01 -0.77
H 2.72 -1.63 -0.50
H -1.42 2.02 -0.63
H 0.00 -3.13 -0.11
H -0.11 -1.03 -1.40
H -1.95 -2.45 0.93
C 1.35 1.08 -1.09
H 1.99 -2.05 -2.05
H -1.86 -0.41 -0.44
C -0.50 0.69 0.79
C -1.60 -0.35 0.62
C -1.16 2.01 0.43
H -2.23 2.48 2.27
C 2.35 0.11 -1.78
H -3.22 2.67 0.82

Structure: C1C[C@H]2CC[C@H]3SCC[C@@H]3[C@@H]2C1

29
C11H18
H -0.12 2.37 2.24
H 2.38 1.64 -0.39
H 1.35 -2.31 -1.81
H -0.94 -1.77 -1.88
H -1.77 0.22 2.60
H 2.49 -0.68 -0.51
H -2.84 -0.65 0.71
C -0.62 -2.02 -0.87
H 1.45 0.30 -2.33
H 0.52 0.73 2.33
H 1.34 2.94 -1.02
C 1.37 1.90 -0.69
C -0.13 1.39 1.75
C -0.77 -0.84 0.07
C -1.99 -0.02 0.45
H 1.68 -1.17 0.98
H -0.61 1.83 -0.20
H -2.29 1.68 1.78
H -2.31 0.62 -0.37
H -0.09 1.19 -2.18
C 0.93 -2.22 -0.81
C 0.40 0.04 -0.32
C 1.53 -0.97 -0.09
C 0.28 1.42 0.29
H -0.45 -1.25 1.04
H -1.16 -2.91 -0.56
H 1.19 -3.13 -0.28
C -1.60 0.84 1.71
C 0.77 0.80 -1.64

Structure: C1C[C@H]2CCC[C@@]23CC[C@@H]3C1

32
C12H20
H 0.46 2.39 0.23
H -2.58 0.77 1.72
H 3.34 -0.43 -0.10
H 1.21 -2.00 -1.06
H -0.20 0.19 -1.77
H -0.98 1.37 2.08
H 0.75 -2.53 0.55
C 0.38 0.57 -0.92
C 0.35 -0.45 0.25
C 1.56 -0.03 1.08
H -1.09 -1.97 -1.80
C -1.90 -1.39 0.13
C -1.58 0.89 1.30
H -2.27 1.38 -0.68
H -0.21 2.58 -1.38
C 2.63 0.38 0.05
C -0.99 -0.49 1.00
H -1.99 2.77 0.35
H -1.16 -3.30 -0.66
C -0.20 1.92 -0.51
H 2.11 1.65 -1.67
C 0.46 -1.88 -0.28
C -1.60 1.79 0.08
H -2.54 -2.01 0.76
H -0.81 -1.01 1.95
H 3.20 1.24 0.39
H 1.30 0.82 1.71
H 2.14 -0.06 -2.03
C -0.96 -2.24 -0.75
C 1.87 0.67 -1.26
H -2.56 -0.78 -0.49
H 1.89 -0.83 1.74

Structure: C1C[C@H]2CCCC23CCC[C@@H]3C1

34
C12H21N
H -0.82 -1.12 1.83
H -1.75 -0.84 -2.78
C -0.76 -1.04 -2.37
N 0.11 0.68 2.20
C -1.71 0.70 -0.04
H 1.56 -1.39 2.47
H 2.74 0.13 -1.38
H -1.88 0.96 2.69
H -2.02 0.97 -1.05
H -0.16 -2.28 -0.69
C -0.48 -0.21 -0.08
H 0.83 1.44 -0.70
H -2.54 0.12 0.38
H -0.88 2.40 2.84
H 0.92 0.18 -3.11
H -0.49 1.11 -2.66
C 0.65 0.39 -0.95
C 1.96 -0.39 -0.81
H -1.85 -1.82 -0.62
C -0.03 -0.51 1.36
C 1.28 -1.28 1.42
C -0.86 -1.47 -0.89
C -1.52 1.95 0.82
H 1.85 -1.37 -1.28
H 3.31 -1.16 0.69
H 2.62 0.39 1.09
H -2.45 2.52 0.86
H 0.89 1.23 1.87
H 1.15 -2.28 1.02
C -1.08 1.53 2.21
C 0.11 0.25 -2.38
H -0.76 2.60 0.38
H -0.32 -1.83 -2.98
C 2.39 -0.58 0.64

Structure: C1C[C@H]2CCC[C@]23CCCN[C@@H]3C1